**Calculated conformers of C#CCC[C@H](O)CO (gas phase, atoms numbered as in the SMILES, hydrogens last, ±0.1 kcal/mol)**

| conformer | shape | ΔE (kcal/mol) |
| --- | --- | --- |
| 1 | C2-C3-C4-C5 63°; C3-C4-C5-O6 -74°; C4-C5-O6-H15 45°; C4-C5-C7-O8 61°; C5-C7-O8-H18 52° | 0.00 |
| 2 | C2-C3-C4-C5 -66°; C3-C4-C5-O6 -63°; C4-C5-O6-H15 -171°; C4-C5-C7-O8 177°; C5-C7-O8-H18 -167°; hydrogen bond O6-H···O8 2.25 Å | 0.13 |
| 3 | C2-C3-C4-C5 -81°; C3-C4-C5-O6 179°; C4-C5-O6-H15 -80°; C4-C5-C7-O8 61°; C5-C7-O8-H18 -86° | 0.34 |
| 4 | C2-C3-C4-C5 -178°; C3-C4-C5-O6 -60°; C4-C5-O6-H15 -170°; C4-C5-C7-O8 178°; C5-C7-O8-H18 -168°; hydrogen bond O6-H···O8 2.24 Å | 0.35 |
| 5 | C2-C3-C4-C5 -179°; C3-C4-C5-O6 -59°; C4-C5-O6-H15 -163°; C4-C5-C7-O8 174°; C5-C7-O8-H18 77°; hydrogen bond O6-H···O8 2.25 Å | 0.62 |